Calculated forces (eV/Å, ±0.009) and positions (Å), a distorted molecule. Atoms in the order of the SMILES, hydrogens last

CC(=O)[C@H](C=O)/C=C/[S@@](C)=O

Energy above the relaxed shape: 0.633 eV

atom Fx Fy Fz x y z
C1 0.015 -0.025 -0.017 -0.074 0.381 -3.250
C2 -0.131 0.286 0.311 0.032 -0.399 -1.973
O3 -0.001 -0.071 -0.030 -0.639 -1.381 -1.740
C4 0.212 1.025 0.966 1.037 0.109 -0.948
C5 -0.157 0.117 0.056 1.891 -1.059 -0.466
O6 0.076 -0.024 0.001 3.092 -1.055 -0.494
C7 -5.539 -8.110 -3.853 0.400 0.796 0.316
C8 2.393 2.005 -0.024 -0.779 0.220 0.796
S9 -0.195 -0.104 0.061 -1.452 1.049 2.214
C10 -0.020 0.041 0.017 -1.321 -0.361 3.324
O11 0.014 -0.027 -0.020 -0.453 2.047 2.658
H12 0.005 -0.022 0.010 -0.268 1.431 -3.025
H13 0.009 0.000 0.003 -0.866 -0.025 -3.871
H14 0.001 0.009 -0.007 0.878 0.336 -3.780
H15 0.105 -0.108 -0.199 1.703 0.849 -1.388
H16 0.011 -0.010 0.006 1.310 -1.911 -0.076
H17 2.916 4.992 2.924 0.825 1.530 0.751
H18 0.277 0.055 -0.222 -1.355 -0.602 0.389
H19 0.016 -0.004 0.000 -0.273 -0.642 3.397
H20 -0.004 -0.013 0.017 -1.700 -0.036 4.289
H21 -0.005 -0.013 0.001 -1.925 -1.179 2.937